Computed enthalpies of homolysis (isolated molecules, 298.15 K, some bonds left out, machine-learned potential, ±1.9 kJ/mol)

C=C(C(=O)O)C1CC1

{"bond": "C-C", "radicals_formed": "C=[C]C1CC1 + O=[C]O", "enthalpy_of_homolysis_kj_per_mol": 420}
{"bond": "C-O", "radicals_formed": "C=C([C]=O)C1CC1 + [OH]", "enthalpy_of_homolysis_kj_per_mol": 451}
{"bond": "C-C", "radicals_formed": "C=[C]C(=O)O + [CH]1CC1", "enthalpy_of_homolysis_kj_per_mol": 468}
{"bond": "C-H", "radicals_formed": "[CH]=C(C(=O)O)C1CC1 + [H]", "enthalpy_of_homolysis_kj_per_mol": 468}
{"bond": "O-H", "radicals_formed": "C=C(C([O])=O)C1CC1 + [H]", "enthalpy_of_homolysis_kj_per_mol": 455}
{"bond": "C-H", "radicals_formed": "C=C([C]1CC1)C(=O)O + [H]", "enthalpy_of_homolysis_kj_per_mol": 402}
{"bond": "C-H", "radicals_formed": "C=C(C(=O)O)C1[CH]C1 + [H]", "enthalpy_of_homolysis_kj_per_mol": 454}

NC1CCCC(C=O)O1

{"bond": "C-N", "radicals_formed": "[NH2] + O=CC1CCC[CH]O1", "enthalpy_of_homolysis_kj_per_mol": 379}
{"bond": "C-C", "radicals_formed": "NC1CCC[CH]O1 + [CH]=O", "enthalpy_of_homolysis_kj_per_mol": 334}
{"bond": "N-H", "radicals_formed": "[NH]C1CCCC(C=O)O1 + [H]", "enthalpy_of_homolysis_kj_per_mol": 436}
{"bond": "C-H", "radicals_formed": "N[C]1CCCC(C=O)O1 + [H]", "enthalpy_of_homolysis_kj_per_mol": 394}
{"bond": "C-H", "radicals_formed": "NC1[CH]CCC(C=O)O1 + [H]", "enthalpy_of_homolysis_kj_per_mol": 422}
{"bond": "C-H", "radicals_formed": "NC1C[CH]CC(C=O)O1 + [H]", "enthalpy_of_homolysis_kj_per_mol": 415}
{"bond": "C-H", "radicals_formed": "NC1CC[CH]C(C=O)O1 + [H]", "enthalpy_of_homolysis_kj_per_mol": 421}
{"bond": "C-H", "radicals_formed": "NC1CCCC([C]=O)O1 + [H]", "enthalpy_of_homolysis_kj_per_mol": 377}

N#CCNC(=O)CS

{"bond": "C-C", "radicals_formed": "[C]#N + [CH2]NC(=O)CS", "enthalpy_of_homolysis_kj_per_mol": 460}
{"bond": "C-N", "radicals_formed": "[CH2]C#N + [NH]C(=O)CS", "enthalpy_of_homolysis_kj_per_mol": 363}
{"bond": "C-N", "radicals_formed": "N#CC[NH] + O=[C]CS", "enthalpy_of_homolysis_kj_per_mol": 409}
{"bond": "C-C", "radicals_formed": "N#CCN[C]=O + [CH2]S", "enthalpy_of_homolysis_kj_per_mol": 349}
{"bond": "C-S", "radicals_formed": "[CH2]C(=O)NCC#N + [SH]", "enthalpy_of_homolysis_kj_per_mol": 300}
{"bond": "C-H", "radicals_formed": "N#C[CH]NC(=O)CS + [H]", "enthalpy_of_homolysis_kj_per_mol": 355}
{"bond": "N-H", "radicals_formed": "N#CC[N]C(=O)CS + [H]", "enthalpy_of_homolysis_kj_per_mol": 459}
{"bond": "C-H", "radicals_formed": "N#CCNC(=O)[CH]S + [H]", "enthalpy_of_homolysis_kj_per_mol": 360}
{"bond": "S-H", "radicals_formed": "N#CCNC(=O)C[S] + [H]", "enthalpy_of_homolysis_kj_per_mol": 365}

C#CCSC[N+](=O)[O-]

{"bond": "C-C", "radicals_formed": "[C]#C + [CH2]SC[N+](=O)[O-]", "enthalpy_of_homolysis_kj_per_mol": 496}
{"bond": "C-S", "radicals_formed": "C#C[CH2] + O=[N+]([O-])C[S]", "enthalpy_of_homolysis_kj_per_mol": 268}
{"bond": "C-S", "radicals_formed": "C#CC[S] + [CH2][N+](=O)[O-]", "enthalpy_of_homolysis_kj_per_mol": 310}
{"bond": "C-H", "radicals_formed": "[C]#CCSC[N+](=O)[O-] + [H]", "enthalpy_of_homolysis_kj_per_mol": 560}
{"bond": "C-H", "radicals_formed": "C#C[CH]SC[N+](=O)[O-] + [H]", "enthalpy_of_homolysis_kj_per_mol": 362}
{"bond": "C-H", "radicals_formed": "C#CCS[CH][N+](=O)[O-] + [H]", "enthalpy_of_homolysis_kj_per_mol": 385}
{"bond": "C-N", "radicals_formed": "C#CCS[CH2] + O=[N+][O-]", "enthalpy_of_homolysis_kj_per_mol": 222}

C=CCC1NC1CC#N

{"bond": "C-C", "radicals_formed": "[CH]=C + [CH2]C1NC1CC#N", "enthalpy_of_homolysis_kj_per_mol": 409}
{"bond": "C-C", "radicals_formed": "[CH2]C=C + N#CCC1[CH]N1", "enthalpy_of_homolysis_kj_per_mol": 344}
{"bond": "C-C", "radicals_formed": "C=CCC1[CH]N1 + [CH2]C#N", "enthalpy_of_homolysis_kj_per_mol": 374}
{"bond": "C-C", "radicals_formed": "[CH2]C1NC1CC=C + [C]#N", "enthalpy_of_homolysis_kj_per_mol": 498}
{"bond": "C-H", "radicals_formed": "[CH]=CCC1NC1CC#N + [H]", "enthalpy_of_homolysis_kj_per_mol": 466}
{"bond": "C-H", "radicals_formed": "C=[C]CC1NC1CC#N + [H]", "enthalpy_of_homolysis_kj_per_mol": 451}
{"bond": "C-H", "radicals_formed": "C=C[CH]C1NC1CC#N + [H]", "enthalpy_of_homolysis_kj_per_mol": 356}
{"bond": "C-H", "radicals_formed": "C=CC[C]1NC1CC#N + [H]", "enthalpy_of_homolysis_kj_per_mol": 431}
{"bond": "N-H", "radicals_formed": "C=CCC1[N]C1CC#N + [H]", "enthalpy_of_homolysis_kj_per_mol": 402}
{"bond": "C-H", "radicals_formed": "C=CCC1N[C]1CC#N + [H]", "enthalpy_of_homolysis_kj_per_mol": 441}
{"bond": "C-H", "radicals_formed": "C=CCC1NC1[CH]C#N + [H]", "enthalpy_of_homolysis_kj_per_mol": 380}

CP(C)(=O)CC#N

{"bond": "C-P", "radicals_formed": "[CH3] + C[P](=O)CC#N", "enthalpy_of_homolysis_kj_per_mol": 370}
{"bond": "C-P", "radicals_formed": "C[P](C)=O + [CH2]C#N", "enthalpy_of_homolysis_kj_per_mol": 328}
{"bond": "C-C", "radicals_formed": "[CH2]P(C)(C)=O + [C]#N", "enthalpy_of_homolysis_kj_per_mol": 506}
{"bond": "C-H", "radicals_formed": "[CH2]P(C)(=O)CC#N + [H]", "enthalpy_of_homolysis_kj_per_mol": 432}
{"bond": "C-H", "radicals_formed": "CP(C)(=O)[CH]C#N + [H]", "enthalpy_of_homolysis_kj_per_mol": 398}

CC(=O)C1COC(N)C1

{"bond": "C-C", "radicals_formed": "[CH3] + NC1CC([C]=O)CO1", "enthalpy_of_homolysis_kj_per_mol": 359}
{"bond": "C-C", "radicals_formed": "C[C]=O + NC1C[CH]CO1", "enthalpy_of_homolysis_kj_per_mol": 343}
{"bond": "C-N", "radicals_formed": "CC(=O)C1C[CH]OC1 + [NH2]", "enthalpy_of_homolysis_kj_per_mol": 373}
{"bond": "C-H", "radicals_formed": "[CH2]C(=O)C1COC(N)C1 + [H]", "enthalpy_of_homolysis_kj_per_mol": 402}
{"bond": "C-H", "radicals_formed": "CC(=O)[C]1COC(N)C1 + [H]", "enthalpy_of_homolysis_kj_per_mol": 372}
{"bond": "C-H", "radicals_formed": "CC(=O)C1[CH]OC(N)C1 + [H]", "enthalpy_of_homolysis_kj_per_mol": 388}
{"bond": "C-H", "radicals_formed": "CC(=O)C1CO[C](N)C1 + [H]", "enthalpy_of_homolysis_kj_per_mol": 398}
{"bond": "N-H", "radicals_formed": "CC(=O)C1COC([NH])C1 + [H]", "enthalpy_of_homolysis_kj_per_mol": 434}
{"bond": "C-H", "radicals_formed": "CC(=O)C1[CH]C(N)OC1 + [H]", "enthalpy_of_homolysis_kj_per_mol": 418}

C1=CC1c1cccs1

{"bond": "C-C", "radicals_formed": "[CH]1C=C1 + [c]1cccs1", "enthalpy_of_homolysis_kj_per_mol": 461}
{"bond": "C-H", "radicals_formed": "[C]1=CC1c1cccs1 + [H]", "enthalpy_of_homolysis_kj_per_mol": 441}
{"bond": "C-H", "radicals_formed": "C1=C[C]1c1cccs1 + [H]", "enthalpy_of_homolysis_kj_per_mol": 382}
{"bond": "C-H", "radicals_formed": "[c]1ccsc1C1C=C1 + [H]", "enthalpy_of_homolysis_kj_per_mol": 484}
{"bond": "C-H", "radicals_formed": "[c]1csc(C2C=C2)c1 + [H]", "enthalpy_of_homolysis_kj_per_mol": 481}
{"bond": "C-H", "radicals_formed": "[c]1ccc(C2C=C2)s1 + [H]", "enthalpy_of_homolysis_kj_per_mol": 492}